Bonds broken and formed (calculated, gas phase, 298.15 K, bond dissociation enthalpies in kJ/mol, machine-learned potential, ±3 kJ/mol):

Oc1ccnc(Cc2ccccc2)c1 + chlorine (ClCl) -> Oc1ccnc(C(Cl)c2ccccc2)c1 + hydrogen chloride (Cl); broken C-H in Oc1ccnc(Cc2ccccc2)c1 343.9, Cl-Cl in chlorine (ClCl) 242.0; formed C-Cl in Oc1ccnc(C(Cl)c2ccccc2)c1 271.2, H-Cl in hydrogen chloride (Cl) 431.1; ΔH 585.9 - 702.3 = -116.4 kJ/mol